Computed bond dissociation enthalpy by substituent (gas phase, 298.15 K, from a machine-learned potential, ±0.6 kcal/mol):

| substituent | molecule | product | bond dissociation enthalpy (kcal/mol) |
| --- | --- | --- | --- |
| methoxycarbonyl | COC(=O)N1CC(S(C)(=O)=O)CC1=O | COC(=O)N1[CH]C(S(C)(=O)=O)CC1=O + [H] | 93.5 |
| formyl | CS(=O)(=O)C1CC(=O)N(C=O)C1 | CS(=O)(=O)C1[CH]N(C=O)C(=O)C1 + [H] | 93.4 |
| phenyl | CS(=O)(=O)C1CC(=O)N(c2ccccc2)C1 | CS(=O)(=O)C1[CH]N(c2ccccc2)C(=O)C1 + [H] | 91.8 |
| benzyl | CS(=O)(=O)C1CC(=O)N(Cc2ccccc2)C1 | CS(=O)(=O)C1[CH]N(Cc2ccccc2)C(=O)C1 + [H] | 90.8 |
| methylthio | CSN1CC(S(C)(=O)=O)CC1=O | CSN1[CH]C(S(C)(=O)=O)CC1=O + [H] | 92.2 |
| ethyl | CCN1CC(S(C)(=O)=O)CC1=O | CCN1[CH]C(S(C)(=O)=O)CC1=O + [H] | 90.8 |
| cyano | CS(=O)(=O)C1CC(=O)N(C#N)C1 | CS(=O)(=O)C1[CH]N(C#N)C(=O)C1 + [H] | 94.3 |
| fluoro | CS(=O)(=O)C1CC(=O)N(F)C1 | CS(=O)(=O)C1[CH]N(F)C(=O)C1 + [H] | 94.4 |
| isopropyl | CC(C)N1CC(S(C)(=O)=O)CC1=O | CC(C)N1[CH]C(S(C)(=O)=O)CC1=O + [H] | 90.5 |
| acetamido | CC(=O)NN1CC(S(C)(=O)=O)CC1=O | CC(=O)NN1[CH]C(S(C)(=O)=O)CC1=O + [H] | 92.9 |
| dimethylamino | CN(C)N1CC(S(C)(=O)=O)CC1=O | CN(C)N1[CH]C(S(C)(=O)=O)CC1=O + [H] | 91.4 |
| mercapto | CS(=O)(=O)C1CC(=O)N(S)C1 | CS(=O)(=O)C1[CH]N(S)C(=O)C1 + [H] | 92.6 |
| ethynyl | C#CN1CC(S(C)(=O)=O)CC1=O | C#CN1[CH]C(S(C)(=O)=O)CC1=O + [H] | 93.1 |
| methyl | CN1CC(S(C)(=O)=O)CC1=O | CN1[CH]C(S(C)(=O)=O)CC1=O + [H] | 90.9 |
| carbamoyl | CS(=O)(=O)C1CC(=O)N(C(N)=O)C1 | CS(=O)(=O)C1[CH]N(C(N)=O)C(=O)C1 + [H] | 93.3 |
| acetyl | CC(=O)N1CC(S(C)(=O)=O)CC1=O | CC(=O)N1[CH]C(S(C)(=O)=O)CC1=O + [H] | 92.8 |
| trifluoromethyl | CS(=O)(=O)C1CC(=O)N(C(F)(F)F)C1 | CS(=O)(=O)C1[CH]N(C(F)(F)F)C(=O)C1 + [H] | 94.4 |
| acetoxy | CC(=O)ON1CC(S(C)(=O)=O)CC1=O | CC(=O)ON1[CH]C(S(C)(=O)=O)CC1=O + [H] | 93.0 |
| hydroxy | CS(=O)(=O)C1CC(=O)N(O)C1 | CS(=O)(=O)C1[CH]N(O)C(=O)C1 + [H] | 91.8 |
| carboxy | CS(=O)(=O)C1CC(=O)N(C(=O)O)C1 | CS(=O)(=O)C1[CH]N(C(=O)O)C(=O)C1 + [H] | 94.4 |
| methylsulfonyl | CS(=O)(=O)C1CC(=O)N(S(C)(=O)=O)C1 | CS(=O)(=O)C1[CH]N(S(C)(=O)=O)C(=O)C1 + [H] | 92.8 |
| cyclopropyl | CS(=O)(=O)C1CC(=O)N(C2CC2)C1 | CS(=O)(=O)C1[CH]N(C2CC2)C(=O)C1 + [H] | 91.4 |
| nitro | CS(=O)(=O)C1CC(=O)N([N+](=O)[O-])C1 | CS(=O)(=O)C1[CH]N([N+](=O)[O-])C(=O)C1 + [H] | 93.7 |
| hydroxymethyl | CS(=O)(=O)C1CC(=O)N(CO)C1 | CS(=O)(=O)C1[CH]N(CO)C(=O)C1 + [H] | 90.8 |
| bromo | CS(=O)(=O)C1CC(=O)N(Br)C1 | CS(=O)(=O)C1[CH]N(Br)C(=O)C1 + [H] | 92.7 |
| tert-butyl | CC(C)(C)N1CC(S(C)(=O)=O)CC1=O | CC(C)(C)N1[CH]C(S(C)(=O)=O)CC1=O + [H] | 90.2 |
| aminomethyl | CS(=O)(=O)C1CC(=O)N(CN)C1 | CS(=O)(=O)C1[CH]N(CN)C(=O)C1 + [H] | 90.7 |
| H | CS(=O)(=O)C1CNC(=O)C1 | CS(=O)(=O)C1[CH]NC(=O)C1 + [H] | 91.5 |
| methoxy | CON1CC(S(C)(=O)=O)CC1=O | CON1[CH]C(S(C)(=O)=O)CC1=O + [H] | 92.0 |
| chloro | CS(=O)(=O)C1CC(=O)N(Cl)C1 | CS(=O)(=O)C1[CH]N(Cl)C(=O)C1 + [H] | 93.0 |
| vinyl | C=CN1CC(S(C)(=O)=O)CC1=O | C=CN1[CH]C(S(C)(=O)=O)CC1=O + [H] | 92.3 |
| amino | CS(=O)(=O)C1CC(=O)N(N)C1 | CS(=O)(=O)C1[CH]N(N)C(=O)C1 + [H] | 91.7 |